**Computed bond lengths and angles (isolated molecules, atoms numbered as in the SMILES, hydrogens last)**

C=C(CN)CO/C=C\c1ccc([N+](=O)[O-])cc1

bond     length (Å)
C1=C2    1.333
C2-C3    1.502
C3-N4    1.465
C2-C5    1.503
C5-O6    1.422
O6-C7    1.351
C7=C8    1.342
C8-C9    1.458
C9:C10   1.404
C10:C11  1.386
C11:C12  1.386
C12-N13  1.464
N13=O14  1.223
N13-O15  1.223
C12:C16  1.387
C16:C17  1.384
C17:C9   1.403

angle        value (degrees)
C1-C2-C3     122.3
C1-C2-C5     122.9
C3-C2-C5     114.8
C2-C3-N4     109.9
C2-C5-O6     113.3
C5-O6-C7     114.8
O6-C7-C8     124.0
C7-C8-C9     128.8
C8-C9-C10    123.8
C8-C9-C17    117.9
C10-C9-C17   118.3
C9-C10-C11   120.8
C10-C11-C12  119.1
C11-C12-N13  119.1

C=C(CO)CO/C=C\Br

bond    length (Å)
C1=C2   1.332
C2-C3   1.507
C3-O4   1.417
C2-C5   1.499
C5-O6   1.433
O6-C7   1.351
C7=C8   1.330
C8-Br9  1.876

angle      value (degrees)
C1-C2-C3   122.9
C1-C2-C5   121.7
C3-C2-C5   115.5
C2-C3-O4   112.6
C2-C5-O6   111.0
C5-O6-C7   114.2
O6-C7-C8   122.5
C7-C8-Br9  121.8

C=C(CO)CO/C=C/CC(C)=O

bond     length (Å)
C1=C2    1.332
C2-C3    1.503
C3-O4    1.418
C2-C5    1.511
C5-O6    1.422
O6-C7    1.358
C7=C8    1.333
C8-C9    1.490
C9-C10   1.519
C10-C11  1.504
C10=O12  1.214

angle        value (degrees)
C1-C2-C3     121.6
C1-C2-C5     121.9
C3-C2-C5     116.5
C2-C3-O4     112.1
C2-C5-O6     112.9
C5-O6-C7     115.6
O6-C7-C8     126.9
C7-C8-C9     122.6
C8-C9-C10    112.1
C9-C10-C11   116.3
C9-C10-O12   122.2
C11-C10-O12  121.5

C=C(CO)CO/C=C\Cc1ccccc1

bond     length (Å)
C1=C2    1.333
C2-C3    1.504
C3-O4    1.420
C2-C5    1.502
C5-O6    1.433
O6-C7    1.371
C7=C8    1.331
C8-C9    1.499
C9-C10   1.511
C10:C11  1.397
C11:C12  1.389
C12:C13  1.392
C13:C14  1.389
C14:C15  1.392
C15:C10  1.393

angle        value (degrees)
C1-C2-C3     122.3
C1-C2-C5     121.2
C3-C2-C5     116.5
C2-C3-O4     113.0
C2-C5-O6     112.1
C5-O6-C7     113.8
O6-C7-C8     122.2
C7-C8-C9     125.2
C8-C9-C10    112.7
C9-C10-C11   120.5
C9-C10-C15   120.7
C11-C10-C15  118.8
C10-C11-C12  120.5
C11-C12-C13  120.3

C=C(CO)CO/C=C/S(C)(=O)=O

bond    length (Å)
C1=C2   1.333
C2-C3   1.504
C3-O4   1.422
C2-C5   1.501
C5-O6   1.444
O6-C7   1.334
C7=C8   1.338
C8-S9   1.735
S9-C10  1.765
S9=O11  1.442
S9=O12  1.433

angle       value (degrees)
C1-C2-C3    121.6
C1-C2-C5    120.5
C3-C2-C5    117.9
C2-C3-O4    109.8
C2-C5-O6    111.7
C5-O6-C7    113.4
O6-C7-C8    123.8
C7-C8-S9    116.4
C8-S9-C10   106.0
C8-S9-O11   108.0
C8-S9-O12   107.6
C10-S9-O11  107.2
C10-S9-O12  107.5
O11-S9-O12  119.8

C=C(CO)CO/C=C\S(C)(=O)=O

bond    length (Å)
C1=C2   1.332
C2-C3   1.507
C3-O4   1.414
C2-C5   1.493
C5-O6   1.442
O6-C7   1.338
C7=C8   1.337
C8-S9   1.748
S9-C10  1.763
S9=O11  1.431
S9=O12  1.440

angle       value (degrees)
C1-C2-C3    123.2
C1-C2-C5    121.4
C3-C2-C5    115.4
C2-C3-O4    111.3
C2-C5-O6    107.5
C5-O6-C7    115.3
O6-C7-C8    121.8
C7-C8-S9    122.5
C8-S9-C10   105.0
C8-S9-O11   106.8
C8-S9-O12   109.3
C10-S9-O11  108.6
C10-S9-O12  107.0
O11-S9-O12  119.3